# Calculated effects of one substituent (isolated molecules, 298.15 K, ±0.6 kcal/mol)

## Bond dissociation enthalpy

substituent	molecule	product	bond dissociation enthalpy (kcal/mol)
isopropyl	CC(=O)Oc1cccc(C(=O)NCC(C)C)c1	CC(=O)Oc1c[c]ccc1 + CC(C)CN[C]=O	101.7
ethyl	CCCNC(=O)c1cccc(OC(C)=O)c1	CCCN[C]=O + CC(=O)Oc1c[c]ccc1	101.7
methyl	CCNC(=O)c1cccc(OC(C)=O)c1	CCN[C]=O + CC(=O)Oc1c[c]ccc1	101.8
acetyl	CC(=O)CNC(=O)c1cccc(OC(C)=O)c1	CC(=O)CN[C]=O + CC(=O)Oc1c[c]ccc1	102.3
carboxy	CC(=O)Oc1cccc(C(=O)NCC(=O)O)c1	CC(=O)Oc1c[c]ccc1 + O=[C]NCC(=O)O	102.4
hydroxymethyl	CC(=O)Oc1cccc(C(=O)NCCO)c1	CC(=O)Oc1c[c]ccc1 + O=[C]NCCO	102.6
chloro	CC(=O)Oc1cccc(C(=O)NCCl)c1	CC(=O)Oc1c[c]ccc1 + O=[C]NCCl	102.8
nitro	CC(=O)Oc1cccc(C(=O)NC[N+](=O)[O-])c1	CC(=O)Oc1c[c]ccc1 + O=[C]NC[N+](=O)[O-]	104.5

substituent	molecule	product	bond dissociation enthalpy (kcal/mol)
acetamido	CC(=O)NCC#CCO	CC(=O)N[CH]C#CCO + [H]	81.8
methylthio	CSCC#CCO	CS[CH]C#CCO + [H]	81.9
formyl	O=CCC#CCO	O=C[CH]C#CCO + [H]	82.5
acetyl	CC(=O)CC#CCO	CC(=O)[CH]C#CCO + [H]	83.4
carboxy	O=C(O)CC#CCO	O=C(O)[CH]C#CCO + [H]	85.1
methyl	CCC#CCO	C[CH]C#CCO + [H]	88.4
benzyl	OCC#CCCc1ccccc1	OCC#C[CH]Cc1ccccc1 + [H]	88.6
hydroxymethyl	OCC#CCCO	OCC#C[CH]CO + [H]	90.6

## Deprotonation enthalpy

substituent	molecule	product	deprotonation enthalpy (kcal/mol)
methylsulfonyl	CS(=O)(=O)C(O)NC(=O)c1ccccc1	CS(=O)(=O)C(O)[N-]C(=O)c1ccccc1	329.0
acetamido	CC(=O)NC(O)NC(=O)c1ccccc1	CC(=O)NC(O)[N-]C(=O)c1ccccc1	339.0
tert-butyl	CC(C)(C)C(O)NC(=O)c1ccccc1	CC(C)(C)C(O)[N-]C(=O)c1ccccc1	343.1
dimethylamino	CN(C)C(O)NC(=O)c1ccccc1	CN(C)C(O)[N-]C(=O)c1ccccc1	343.8
cyclopropyl	O=C(NC(O)C1CC1)c1ccccc1	O=C([N-]C(O)C1CC1)c1ccccc1	344.8
ethyl	CCC(O)NC(=O)c1ccccc1	CCC(O)[N-]C(=O)c1ccccc1	345.3
methyl	CC(O)NC(=O)c1ccccc1	CC(O)[N-]C(=O)c1ccccc1	345.9
H	O=C(NCO)c1ccccc1	O=C([N-]CO)c1ccccc1	346.7